Effects of one substituent (computed, gas phase, 298.15 K, ±2 kJ/mol)

Bond dissociation enthalpy

substituent: molecule, product, bond dissociation enthalpy (kJ/mol)
- methyl: CSN1CCC(C)CC1, CSN1[CH]CC(C)CC1 + [H], 388.5
- phenyl: CSN1CCC(c2ccccc2)CC1, CSN1[CH]CC(c2ccccc2)CC1 + [H], 376.7
- acetoxy: CSN1CCC(OC(C)=O)CC1, CSN1[CH]CC(OC(C)=O)CC1 + [H], 393.9
- methylthio: CSC1CCN(SC)CC1, CSC1C[CH]N(SC)CC1 + [H], 383.7
- methoxy: COC1CCN(SC)CC1, COC1C[CH]N(SC)CC1 + [H], 393.5
- chloro: CSN1CCC(Cl)CC1, CSN1[CH]CC(Cl)CC1 + [H], 388.9
- aminomethyl: CSN1CCC(CN)CC1, CSN1[CH]CC(CN)CC1 + [H], 388.7
- mercapto: CSN1CCC(S)CC1, CSN1[CH]CC(S)CC1 + [H], 388.3
- trifluoromethyl: CSN1CCC(C(F)(F)F)CC1, CSN1[CH]CC(C(F)(F)F)CC1 + [H], 389.7
- vinyl: C=CC1CCN(SC)CC1, C=CC1C[CH]N(SC)CC1 + [H], 388.4
- cyclopropyl: CSN1CCC(C2CC2)CC1, CSN1[CH]CC(C2CC2)CC1 + [H], 393.6
- acetyl: CSN1CCC(C(C)=O)CC1, CSN1[CH]CC(C(C)=O)CC1 + [H], 387.2
- bromo: CSN1CCC(Br)CC1, CSN1[CH]CC(Br)CC1 + [H], 388.5
- nitro: CSN1CCC([N+](=O)[O-])CC1, CSN1[CH]CC([N+](=O)[O-])CC1 + [H], 392.8
- isopropyl: CSN1CCC(C(C)C)CC1, CSN1[CH]CC(C(C)C)CC1 + [H], 395.4
- hydroxy: CSN1CCC(O)CC1, CSN1[CH]CC(O)CC1 + [H], 388.7
- cyano: CSN1CCC(C#N)CC1, CSN1[CH]CC(C#N)CC1 + [H], 388.0
- amino: CSN1CCC(N)CC1, CSN1[CH]CC(N)CC1 + [H], 380.5
- carbamoyl: CSN1CCC(C(N)=O)CC1, CSN1[CH]CC(C(N)=O)CC1 + [H], 387.7
- H: CSN1CCCCC1, CSN1[CH]CCCC1 + [H], 388.5

- acetamido: CC(=O)NCC(C)CCl, [CH2]C(CCl)CNC(C)=O + [H], 427.4
- mercapto: CC(CS)CCl, [CH2]C(CS)CCl + [H], 427.1
- amino: CC(CN)CCl, [CH2]C(CN)CCl + [H], 427.8
- isopropyl: CC(C)CC(C)CCl, [CH2]C(CCl)CC(C)C + [H], 427.7
- tert-butyl: CC(CCl)CC(C)(C)C, [CH2]C(CCl)CC(C)(C)C + [H], 422.5
- vinyl: C=CCC(C)CCl, [CH2]C(CCl)CC=C + [H], 427.3
- formyl: CC(CCl)CC=O, [CH2]C(CCl)CC=O + [H], 428.1
- bromo: CC(CCl)CBr, [CH2]C(CCl)CBr + [H], 427.3
- hydroxy: CC(CO)CCl, [CH2]C(CO)CCl + [H], 427.5
- carboxy: CC(CCl)CC(=O)O, [CH2]C(CCl)CC(=O)O + [H], 430.4
- cyclopropyl: CC(CCl)CC1CC1, [CH2]C(CCl)CC1CC1 + [H], 427.4
- H: CC(C)CCl, [CH2]C(C)CCl + [H], 426.5
- acetoxy: CC(=O)OCC(C)CCl, [CH2]C(CCl)COC(C)=O + [H], 428.3
- methoxycarbonyl: COC(=O)CC(C)CCl, [CH2]C(CCl)CC(=O)OC + [H], 428.1
- chloro: CC(CCl)CCl, [CH2]C(CCl)CCl + [H], 427.3
- methyl: CCC(C)CCl, [CH2]C(CC)CCl + [H], 427.8
- benzyl: CC(CCl)CCc1ccccc1, [CH2]C(CCl)CCc1ccccc1 + [H], 426.5
- methylthio: CSCC(C)CCl, [CH2]C(CCl)CSC + [H], 427.2
- fluoro: CC(CF)CCl, [CH2]C(CF)CCl + [H], 427.9
- ethyl: CCCC(C)CCl, [CH2]C(CCl)CCC + [H], 425.8

Hydrogenation of the C#C bond to C=C with [H][H]

substituent: molecule, product, reaction enthalpy (kJ/mol)
- H: C#CCC(F)(F)F, C=CCC(F)(F)F, -177.9
- hydroxymethyl: OCC#CCC(F)(F)F, OCC=CCC(F)(F)F, -179.3
- allyl: C=CCC#CCC(F)(F)F, C=CCC=CCC(F)(F)F, -170.5
- fluoromethyl: FCC#CCC(F)(F)F, FCC=CCC(F)(F)F, -182.9
- benzyl: FC(F)(F)CC#CCc1ccccc1, FC(F)(F)CC=CCc1ccccc1, -176.6
- aminomethyl: NCC#CCC(F)(F)F, NCC=CCC(F)(F)F, -173.9
- 4-nitrophenyl: O=[N+]([O-])c1ccc(C#CCC(F)(F)F)cc1, O=[N+]([O-])c1ccc(C=CCC(F)(F)F)cc1, -174.8
- 4-methylphenyl: Cc1ccc(C#CCC(F)(F)F)cc1, Cc1ccc(C=CCC(F)(F)F)cc1, -172.5
- nitro: O=[N+]([O-])C#CCC(F)(F)F, O=[N+]([O-])C=CCC(F)(F)F, -250.4